**Bond dissociation enthalpies, calculated (gas phase, 298.15 K)**

COC(=O)CC(C)CS (±2 kJ/mol)

bond: radicals formed; bond dissociation enthalpy (kJ/mol)
C-S: [CH2]C(C)CC(=O)OC + sulfanyl radical ([SH]); 316
C-C: C[CH]CC(=O)OC + [CH2]S; 347
C-C: [CH2]C(=O)OC + C[CH]CS; 352
S-H: COC(=O)CC(C)C[S] + hydrogen atom ([H]); 362
C-O: methyl radical ([CH3]) + CC(CS)CC([O])=O; 367
C-C: COC(=O)C[CH]CS + methyl radical ([CH3]); 369
C-H: COC(=O)CC(C)[CH]S + hydrogen atom ([H]); 393
C-H: COC(=O)[CH]C(C)CS + hydrogen atom ([H]); 396
C-C: CO[C]=O + [CH2]C(C)CS; 396
C-H: COC(=O)C[C](C)CS + hydrogen atom ([H]); 404
C-H: [CH2]OC(=O)CC(C)CS + hydrogen atom ([H]); 415
C-O: methoxy radical (C[O]) + CC(CS)C[C]=O; 420
C-H: [CH2]C(CS)CC(=O)OC + hydrogen atom ([H]); 428

CC(C)(C)c1nc(Br)c[nH]1 (±2 kJ/mol)

C-C: methyl radical ([CH3]) + C[C](C)c1nc(Br)c[nH]1; 314
C-Br: CC(C)(C)c1n[c]c[nH]1 + bromine atom ([Br]); 357
N-H: CC(C)(C)C1=NC(Br)=C[N]1 + hydrogen atom ([H]); 377
C-H: [CH2]C(C)(C)c1nc(Br)c[nH]1 + hydrogen atom ([H]); 425
C-C: tert-butyl radical (C[C](C)C) + Brc1c[nH][c]n1; 449
C-H: CC(C)(C)c1nc(Br)[c][nH]1 + hydrogen atom ([H]); 509

acetaldehyde (CC=O) (±1.5 kJ/mol)

C-C: methyl radical ([CH3]) + formyl radical ([CH]=O); 353
C-H: acetyl radical (C[C]=O) + hydrogen atom ([H]); 373
C-H: [CH2]C=O + hydrogen atom ([H]); 399

C#Cc1ccc2ccc(C(N)=O)nc2c1 (±3 kJ/mol)

C-C: C#Cc1ccc2cc[c]nc2c1 + N[C]=O; 414
C-N: C#Cc1ccc2ccc([C]=O)nc2c1 + amino radical ([NH2]); 440
C-H: C#Cc1ccc2[c]cc(C(N)=O)nc2c1 + hydrogen atom ([H]); 472
C-H: C#Cc1c[c]c2ccc(C(N)=O)nc2c1 + hydrogen atom ([H]); 474
C-H: C#Cc1[c]cc2ccc(C(N)=O)nc2c1 + hydrogen atom ([H]); 479
C-H: C#Cc1ccc2c[c]c(C(N)=O)nc2c1 + hydrogen atom ([H]); 485
C-H: C#Cc1[c]c2nc(C(N)=O)ccc2cc1 + hydrogen atom ([H]); 486
N-H: C#Cc1ccc2ccc(C([NH])=O)nc2c1 + hydrogen atom ([H]); 486
C-H: [C]#Cc1ccc2ccc(C(N)=O)nc2c1 + hydrogen atom ([H]); 550
C-C: [C]#C + NC(=O)c1ccc2cc[c]cc2n1; 584

CC(C)C(C)c1ccnc(NC(=O)Nc2ncncn2)c1 (±3 kJ/mol)

C-C: isopropyl radical (C[CH]C) + C[CH]c1ccnc(NC(=O)Nc2ncncn2)c1; 314
C-C: CC(C)[CH]c1ccnc(NC(=O)Nc2ncncn2)c1 + methyl radical ([CH3]); 324
C-H: C[C](c1ccnc(NC(=O)Nc2ncncn2)c1)C(C)C + hydrogen atom ([H]); 369
C-C: methyl radical ([CH3]) + C[CH]C(C)c1ccnc(NC(=O)Nc2ncncn2)c1; 369
C-N: CC(C)C(C)c1ccnc([NH])c1 + O=[C]Nc1ncncn1; 387
C-H: C[C](C)C(C)c1ccnc(NC(=O)Nc2ncncn2)c1 + hydrogen atom ([H]); 405
C-N: CC(C)C(C)c1ccnc(N[C]=O)c1 + [NH]c1ncncn1; 418
C-H: [CH2]C(C)C(C)c1ccnc(NC(=O)Nc2ncncn2)c1 + hydrogen atom ([H]); 425
C-H: [CH2]C(c1ccnc(NC(=O)Nc2ncncn2)c1)C(C)C + hydrogen atom ([H]); 426
C-C: C[CH]C(C)C + O=C(Nc1c[c]ccn1)Nc1ncncn1; 427
C-H: CC(C)C(C)c1c[c]nc(NC(=O)Nc2ncncn2)c1 + hydrogen atom ([H]); 451
C-H: CC(C)C(C)c1ccnc(NC(=O)Nc2n[c]ncn2)c1 + hydrogen atom ([H]); 454
N-H: CC(C)C(C)c1ccnc([N]C(=O)Nc2ncncn2)c1 + hydrogen atom ([H]); 456
C-H: CC(C)C(C)c1[c]c(NC(=O)Nc2ncncn2)ncc1 + hydrogen atom ([H]); 474
C-H: CC(C)C(C)c1[c]cnc(NC(=O)Nc2ncncn2)c1 + hydrogen atom ([H]); 476
C-N: CC(C)C(C)c1c[c]ncc1 + [NH]C(=O)Nc1ncncn1; 477
N-H: CC(C)C(C)c1ccnc(NC(=O)[N]c2ncncn2)c1 + hydrogen atom ([H]); 477
C-N: CC(C)C(C)c1ccnc(NC([NH])=O)c1 + [c]1ncncn1; 480

CC#CCSCO (±1.8 kJ/mol)

C-S: [CH2]C#CC + OC[S]; 260
C-S: CC#CC[S] + [CH2]O; 308
C-H: CC#C[CH]SCO + hydrogen atom ([H]); 355
C-O: [CH2]SCC#CC + hydroxyl radical ([OH]); 372
C-H: [CH2]C#CCSCO + hydrogen atom ([H]); 380
C-H: CC#CCS[CH]O + hydrogen atom ([H]); 382
O-H: CC#CCSC[O] + hydrogen atom ([H]); 438
C-C: [C]#CC + [CH2]SCO; 490
C-C: methyl radical ([CH3]) + [C]#CCSCO; 526